## Conformers of O=C(Nc1nnn[nH]1)[C@H](Cc1cccnn1)[C@@H]1CS1, computed (isolated molecules, atoms numbered as in the SMILES, hydrogens last, machine-learned potential, ±0.4 kJ/mol)

conformer: shape | relative energy (kJ/mol)
1: O1-C2-N3-C4 0°; C2-N3-C4-N5 180°; O1-C2-C9-C10 -140°; C2-C9-C10-C11 -91°; C9-C10-C11-C12 -117°; hydrogen bond N3-H···N16 1.84 Å; hydrogen bond N8-H···O1 2.10 Å | 0.00
2: O1-C2-N3-C4 6°; C2-N3-C4-N5 177°; O1-C2-C9-C10 -41°; C2-C9-C10-C11 -65°; C9-C10-C11-C12 -169°; hydrogen bond N8-H···O1 2.12 Å | 9.66
3: O1-C2-N3-C4 2°; C2-N3-C4-N5 -179°; O1-C2-C9-C10 52°; C2-C9-C10-C11 63°; C9-C10-C11-C12 -153°; hydrogen bond N8-H···O1 2.12 Å | 10.26
4: O1-C2-N3-C4 -173°; C2-N3-C4-N5 -135°; O1-C2-C9-C10 47°; C2-C9-C10-C11 61°; C9-C10-C11-C12 -156°; hydrogen bond N8-H···N16 1.94 Å | 10.50
5: O1-C2-N3-C4 -7°; C2-N3-C4-N5 -177°; O1-C2-C9-C10 146°; C2-C9-C10-C11 -62°; C9-C10-C11-C12 -156°; hydrogen bond N8-H···O1 2.12 Å | 18.36